Computed bond dissociation enthalpies (gas phase, 298.15 K, ±2 kJ/mol)

**N#CCCC(O)O**

| bond | radicals formed | bond dissociation enthalpy (kJ/mol) |
| --- | --- | --- |
| C-C | [C]#N + [CH2]CC(O)O | 506 |
| C-C | [CH2]C#N + [CH2]C(O)O | 355 |
| C-C | [CH2]CC#N + O[CH]O | 388 |
| C-O | N#CCC[CH]O + hydroxyl radical ([OH]) | 417 |
| C-H | N#C[CH]CC(O)O + hydrogen atom ([H]) | 391 |
| C-H | N#CC[CH]C(O)O + hydrogen atom ([H]) | 426 |
| C-H | N#CCC[C](O)O + hydrogen atom ([H]) | 404 |
| O-H | N#CCCC([O])O + hydrogen atom ([H]) | 444 |

**N#Cc1ccc(C(O)(O)CC=O)cc1**

| bond | radicals formed | bond dissociation enthalpy (kJ/mol) |
| --- | --- | --- |
| C-C | [C]#N + O=CCC(O)(O)c1cc[c]cc1 | 560 |
| C-C | N#Cc1cc[c]cc1 + O=CC[C](O)O | 415 |
| C-O | N#Cc1ccc([C](O)CC=O)cc1 + hydroxyl radical ([OH]) | 362 |
| C-C | N#Cc1ccc([C](O)O)cc1 + [CH2]C=O | 295 |
| C-C | [CH2]C(O)(O)c1ccc(C#N)cc1 + formyl radical ([CH]=O) | 359 |
| C-H | N#Cc1[c]cc(C(O)(O)CC=O)cc1 + hydrogen atom ([H]) | 479 |
| C-H | N#Cc1c[c]c(C(O)(O)CC=O)cc1 + hydrogen atom ([H]) | 476 |
| O-H | N#Cc1ccc(C([O])(O)CC=O)cc1 + hydrogen atom ([H]) | 457 |
| C-H | N#Cc1ccc(C(O)(O)[CH]C=O)cc1 + hydrogen atom ([H]) | 398 |
| C-H | N#Cc1ccc(C(O)(O)C[C]=O)cc1 + hydrogen atom ([H]) | 377 |

**N#Cc1ccc(C(O)(O)CCCl)cc1**

| bond | radicals formed | bond dissociation enthalpy (kJ/mol) |
| --- | --- | --- |
| C-C | [C]#N + OC(O)(CCCl)c1cc[c]cc1 | 560 |
| C-C | N#Cc1cc[c]cc1 + O[C](O)CCCl | 420 |
| C-O | N#Cc1ccc([C](O)CCCl)cc1 + hydroxyl radical ([OH]) | 365 |
| C-C | N#Cc1ccc([C](O)O)cc1 + [CH2]CCl | 320 |
| C-C | [CH2]C(O)(O)c1ccc(C#N)cc1 + [CH2]Cl | 379 |
| C-Cl | [CH2]CC(O)(O)c1ccc(C#N)cc1 + chlorine atom ([Cl]) | 353 |
| C-H | N#Cc1[c]cc(C(O)(O)CCCl)cc1 + hydrogen atom ([H]) | 479 |
| C-H | N#Cc1c[c]c(C(O)(O)CCCl)cc1 + hydrogen atom ([H]) | 476 |
| O-H | N#Cc1ccc(C([O])(O)CCCl)cc1 + hydrogen atom ([H]) | 456 |
| C-H | N#Cc1ccc(C(O)(O)[CH]CCl)cc1 + hydrogen atom ([H]) | 417 |
| C-H | N#Cc1ccc(C(O)(O)C[CH]Cl)cc1 + hydrogen atom ([H]) | 409 |

**N#Cc1ccc(C(O)(O)C[SiH3])cc1**

| bond | radicals formed | bond dissociation enthalpy (kJ/mol) |
| --- | --- | --- |
| C-C | [C]#N + OC(O)(C[SiH3])c1cc[c]cc1 | 561 |
| C-C | N#Cc1cc[c]cc1 + O[C](O)C[SiH3] | 426 |
| C-O | N#Cc1ccc([C](O)C[SiH3])cc1 + hydroxyl radical ([OH]) | 360 |
| C-C | N#Cc1ccc([C](O)O)cc1 + [CH2][SiH3] | 310 |
| C-Si | [CH2]C(O)(O)c1ccc(C#N)cc1 + [SiH3] | 367 |
| C-H | N#Cc1[c]cc(C(O)(O)C[SiH3])cc1 + hydrogen atom ([H]) | 479 |
| C-H | N#Cc1c[c]c(C(O)(O)C[SiH3])cc1 + hydrogen atom ([H]) | 476 |
| O-H | N#Cc1ccc(C([O])(O)C[SiH3])cc1 + hydrogen atom ([H]) | 450 |
| C-H | N#Cc1ccc(C(O)(O)[CH][SiH3])cc1 + hydrogen atom ([H]) | 412 |
| Si-H | N#Cc1ccc(C(O)(O)C[SiH2])cc1 + hydrogen atom ([H]) | 387 |